## Calculated bond lengths and angles of O=C(O)Cn1cncn1 (gas phase, atoms numbered as in the SMILES, hydrogens last)

bond	length (Å)
O1=C2	1.198
C2-O3	1.330
C2-C4	1.529
C4-N5	1.446
N5:C6	1.341
C6:N7	1.320
N7:C8	1.353
C8:N9	1.324
N9:N5	1.354

angle	value (degrees)
O1-C2-O3	122.8
O1-C2-C4	120.1
O3-C2-C4	117.0
C2-C4-N5	114.8
C4-N5-C6	129.9
C4-N5-N9	120.7
C6-N5-N9	109.4
N5-C6-N7	110.6
C6-N7-C8	102.6
N7-C8-N9	114.8
C8-N9-N5	102.6